Geometry and vibrations (calculated, isolated molecules, Å, at the energy minimum):

CC(=O)O/C=C\C(=O)OCCCO, C8H12O5

25
C8H12O5
H 2.243 0.664 -1.425
H 0.715 -3.065 0.039
O -1.868 2.589 -1.314
H 0.155 -4.044 1.421
H 0.576 2.387 -2.067
H 1.860 1.788 1.378
H 0.670 -0.146 0.592
C 0.692 2.097 -1.025
O -2.222 -3.178 0.967
O -1.198 -1.282 0.261
C -2.581 0.489 -0.527
H 2.793 2.270 -0.955
H -3.255 -1.375 0.207
C -2.414 -0.735 -0.018
H 0.508 2.974 -0.406
H 0.718 -2.355 1.634
C -1.575 1.498 -0.890
C 2.051 1.497 -0.746
C -1.210 -2.575 0.766
H -3.597 0.808 -0.698
H 3.272 0.846 0.901
O -0.302 1.100 -0.706
O 1.567 -0.218 0.934
C 0.185 -3.050 0.990
C 2.219 1.016 0.687

Frequencies (harmonic, cm-1): 26, 38, 62, 80, 91, 122, 137, 160, 172, 199, 261, 301, 345, 390, 395, 425, 497, 542, 591, 596, 656, 721, 745, 830, 844, 884, 914, 936, 986, 993, 994, 1017, 1070, 1072, 1098, 1121, 1148, 1221, 1235, 1256, 1279, 1300, 1311, 1380, 1401, 1411, 1419, 1439, 1453, 1471, 1475, 1488, 1514, 1525, 1699, 1778, 1840, 2996, 3045, 3063, 3069, 3096, 3101, 3121, 3143, 3188, 3216, 3232, 3780
Zero-point energy: 5.480 eV
Entropy at 298.15 K (vibrations below 60 cm^-1 counted as 60): 498.4 J/(mol K)
Rotational constants (GHz): 0.983, 0.587, 0.380

CC(=O)O/C=C\C(=O)OCCN, C7H11NO4

23
C7H11NO4
H 1.325 1.576 4.145
H 1.653 -0.357 -1.308
C 2.056 0.640 0.458
H -2.275 -0.978 -3.413
H -2.477 -1.344 -0.397
O 3.748 1.706 2.204
C 1.222 0.081 -0.422
C -0.242 0.011 -0.278
H -1.023 -2.852 -2.487
O -0.771 -0.646 -1.331
H 3.126 0.666 0.312
C -2.201 -0.795 -1.295
H 1.238 3.125 3.329
H -2.661 0.192 -1.264
C 1.919 2.337 3.643
O -0.904 0.460 0.623
H -3.675 -1.627 -2.557
H 2.676 2.732 4.311
H -2.303 -3.429 -3.303
N -2.033 -2.903 -2.484
C 2.575 1.742 2.441
C -2.587 -1.555 -2.535
O 1.617 1.220 1.607

Frequencies (harmonic, cm-1): 19, 33, 61, 69, 83, 90, 134, 161, 207, 235, 258, 315, 352, 396, 427, 494, 560, 592, 657, 750, 765, 829, 848, 871, 918, 942, 989, 990, 1016, 1035, 1073, 1114, 1115, 1147, 1201, 1208, 1251, 1270, 1287, 1347, 1395, 1411, 1440, 1454, 1478, 1484, 1506, 1510, 1659, 1712, 1784, 1830, 2998, 3069, 3069, 3086, 3129, 3143, 3187, 3214, 3232, 3513, 3598
Zero-point energy: 5.022 eV
Entropy at 298.15 K (vibrations below 60 cm^-1 counted as 60): 490.8 J/(mol K)
Rotational constants (GHz): 3.253, 0.312, 0.292